Bond dissociation enthalpies of OCc1ccc2cccc(CO)c2c1 (calculated, isolated molecules, 298.15 K, ±0.6 kcal/mol)

| bond | radicals formed | bond dissociation enthalpy (kcal/mol) |
| --- | --- | --- |
| C-H | OCc1[c]cc2cccc(CO)c2c1 + hydrogen atom ([H]) | 114.3 |
| C-H | OCc1ccc2[c]ccc(CO)c2c1 + hydrogen atom ([H]) | 114.2 |
| C-H | OCc1c[c]c2cccc(CO)c2c1 + hydrogen atom ([H]) | 114.0 |
| C-H | OCc1ccc2c[c]cc(CO)c2c1 + hydrogen atom ([H]) | 113.9 |
| C-H | OCc1[c]c2c(CO)cccc2cc1 + hydrogen atom ([H]) | 112.6 |
| C-H | OCc1ccc2cc[c]c(CO)c2c1 + hydrogen atom ([H]) | 112.6 |
| O-H | [O]Cc1cccc2ccc(CO)cc12 + hydrogen atom ([H]) | 106.1 |
| O-H | [O]Cc1ccc2cccc(CO)c2c1 + hydrogen atom ([H]) | 105.4 |
| C-C | [CH2]O + OCc1cccc2cc[c]cc12 | 99.7 |
| C-C | OCc1ccc2ccc[c]c2c1 + [CH2]O | 99.6 |
| C-H | O[CH]c1cccc2ccc(CO)cc12 + hydrogen atom ([H]) | 83.1 |
| C-H | O[CH]c1ccc2cccc(CO)c2c1 + hydrogen atom ([H]) | 82.6 |
| C-O | hydroxyl radical ([OH]) + [CH2]c1ccc2cccc(CO)c2c1 | 80.7 |
| C-O | [CH2]c1cccc2ccc(CO)cc12 + hydroxyl radical ([OH]) | 80.6 |